Electron affinities of radicals, computed (gas phase, 298.15 K, machine-learned potential, ±0.03 eV):

| radical | anion | electron affinity (eV) |
| --- | --- | --- |
| [O]B(O)N(c1csc2nnccc12)S(=O)(=O)c1cncnn1 | O=S(=O)(c1cncnn1)N(B([O-])O)c1csc2nnccc12 | 4.331 |
| O=S(=O)(C1=CC=N[N]1)c1cnnc(C(F)F)n1 | O=S(=O)(c1cnnc(C(F)F)n1)c1ccn[n-]1 | 4.492 |